Enthalpies of isomers (calculated, gas phase, 298.15 K):

C10H14N2O2 (±0.03 eV)

| isomer | ΔH relative to the lowest isomer listed (eV) |
| --- | --- |
| CN(C)N[C@@H](C(=O)O)c1ccccc1 | 1.207 |
| COc1ccc([C@@H](CCN)N=O)cc1 | 3.152 |
| NCC(=O)C[C@@H](O)c1ccc(N)cc1 | 0.363 |
| COCN(C=O)Cc1ccc(N)cc1 | 0.586 |
| COC(=O)[C@@H](N)Cc1ccc(N)cc1 | 0.000 |
| NCc1cccc(C(=O)NCCO)c1 | 0.091 |
| N[C@@H](C(=O)NCC1CC1)c1ccco1 | 1.537 |
| CN(C)COc1cccc(C(N)=O)c1 | 0.467 |

C4H8OS (±0.007 eV)

| isomer | ΔH relative to the lowest isomer listed (eV) |
| --- | --- |
| CS/C=C(\C)O | 0.188 |
| CS/C=C(/C)O | 0.000 |

C7H12N2 (±0.018 eV)

| isomer | ΔH relative to the lowest isomer listed (eV) |
| --- | --- |
| CN(C)[C@@H]1CC[C@H]1C#N | 1.117 |
| C1CC([C@@H]2CCN=N2)C1 | 1.698 |
| N#C[C@@H]1CC[C@@H](CN)C1 | 0.000 |